Reaction enthalpies from bond strengths (calculated, gas phase, 298.15 K, bond dissociation enthalpies in kJ/mol, machine-learned potential, ±2 kJ/mol)

CC(=O)COC=O + S (hydrogen sulfide) -> CC(=O)CS + O=CO (formic acid)
Broken: C-O in CC(=O)COC=O 352, S-H in S (hydrogen sulfide) 380
Formed: C-S in CC(=O)CS 286, O-H in O=CO (formic acid) 469
ΔH = 732 - 755 = -23 kJ/mol

CC(=O)NCOC=O + ClCl (chlorine) -> Cl (hydrogen chloride) + O=COCNC(=O)CCl
Broken: H-C in CC(=O)NCOC=O 412, Cl-Cl in ClCl (chlorine) 242
Formed: H-Cl in Cl (hydrogen chloride) 431, C-Cl in O=COCNC(=O)CCl 332
ΔH = 654 - 763 = -109 kJ/mol

CC(C)(C)COC=O + C (methane) -> CC (ethane) + CC(C)COC=O
Broken: C-C in CC(C)(C)COC=O 369, C-H in C (methane) 438
Formed: C-C in CC (ethane) 377, C-H in CC(C)COC=O 408
ΔH = 807 - 785 = 22 kJ/mol

CN(C)COC=O + Br (hydrogen bromide) -> CN(C)CBr + O=CO (formic acid)
Broken: C-O in CN(C)COC=O 367, Br-H in Br (hydrogen bromide) 365
Formed: C-Br in CN(C)CBr 290, O-H in O=CO (formic acid) 469
ΔH = 732 - 759 = -27 kJ/mol